Conformers (calculated, gas phase, atoms numbered as in the SMILES, hydrogens last, machine-learned potential, ±0.004 eV):

**Oc1ccc2c(c1)[C@@H](Cl)NCC2**

conformer,shape,relative energy (eV)
1,H13-O1-C2-C3 178°,0.000
2,H13-O1-C2-C3 1°,0.012
3,H13-O1-C2-C3 178°,0.209
4,H13-O1-C2-C3 1°,0.263
5,H13-O1-C2-C3 180°,0.275

**Oc1ccc2c[nH]cc2c1**

conformer,shape,relative energy (eV)
1,H11-O1-C2-C3 179°,0.000
2,H11-O1-C2-C3 2°,0.029